Conformers (calculated, isolated molecules, atoms numbered as in the SMILES, hydrogens last, ±0.004 eV)

C=C[C@H]1CC[C@]2(/C=C/c3cnsn3)CN[C@](C=C)(OC)[C@@H]12

conformer: shape, energy above the lowest (eV)
- 1: C1-C2-C3-C4 117°; C5-C6-C7-C8 -9°; C7-C8-C9-C10 -179°; N15-C16-C17-C18 6°; N15-C16-O19-C20 60°, 0.000
- 2: C1-C2-C3-C4 114°; C5-C6-C7-C8 -145°; C7-C8-C9-C10 179°; N15-C16-C17-C18 1°; N15-C16-O19-C20 72°, 0.025
- 3: C1-C2-C3-C4 114°; C5-C6-C7-C8 -9°; C7-C8-C9-C10 179°; N15-C16-C17-C18 -1°; N15-C16-O19-C20 -178°, 0.042
- 4: C1-C2-C3-C4 114°; C5-C6-C7-C8 -146°; C7-C8-C9-C10 -179°; N15-C16-C17-C18 -4°; N15-C16-O19-C20 180°, 0.059

C=C[C@H]1CC[C@]2(/C=C/c3cnsn3)CN[C@@](C=C)(OC)[C@H]12

- 1: C1-C2-C3-C4 1°; C5-C6-C7-C8 -3°; C7-C8-C9-C10 -4°; N15-C16-C17-C18 -15°; N15-C16-O19-C20 -58°, 0.000
- 2: C1-C2-C3-C4 -126°; C5-C6-C7-C8 -116°; C7-C8-C9-C10 -179°; N15-C16-C17-C18 -11°; N15-C16-O19-C20 -58°, 0.058
- 3: C1-C2-C3-C4 3°; C5-C6-C7-C8 -10°; C7-C8-C9-C10 -180°; N15-C16-C17-C18 -8°; N15-C16-O19-C20 -58°, 0.077
- 4: C1-C2-C3-C4 4°; C5-C6-C7-C8 107°; C7-C8-C9-C10 7°; N15-C16-C17-C18 148°; N15-C16-O19-C20 -52°, 0.091
- 5: C1-C2-C3-C4 4°; C5-C6-C7-C8 -117°; C7-C8-C9-C10 5°; N15-C16-C17-C18 147°; N15-C16-O19-C20 -52°, 0.093

C=C[C@H]1CC[C@]2(CCO)CCN[C@H]([N+](=O)[O-])[C@H]12

- 1: C1-C2-C3-C4 119°; C5-C6-C7-C8 75°; C6-C7-C8-O9 83°; C7-C8-O9-H30 -171°; N12-C13-N14-O15 -174°; C5 on C6 equatorial; C7 on C6 axial; N14 on C13 equatorial; C3 on C17 axial, 0.000
- 2: C1-C2-C3-C4 121°; C5-C6-C7-C8 -78°; C6-C7-C8-O9 54°; C7-C8-O9-H30 61°; N12-C13-N14-O15 0°; C5 on C6 equatorial; C7 on C6 axial; N14 on C13 equatorial; C3 on C17 axial, 0.046
- 3: C1-C2-C3-C4 121°; C5-C6-C7-C8 -58°; C6-C7-C8-O9 175°; C7-C8-O9-H30 62°; N12-C13-N14-O15 -1°; C5 on C6 equatorial; C7 on C6 axial; N14 on C13 equatorial; C3 on C17 axial, 0.050
- 4: C1-C2-C3-C4 126°; C5-C6-C7-C8 -78°; C6-C7-C8-O9 61°; C7-C8-O9-H30 69°; N12-C13-N14-O15 162°, 0.103
- 5: C1-C2-C3-C4 -112°; C5-C6-C7-C8 -67°; C6-C7-C8-O9 -82°; C7-C8-O9-H30 -176°; N12-C13-N14-O15 164°; C5 on C6 equatorial; C7 on C6 axial; N14 on C13 equatorial; C3 on C17 axial, 0.108

C=C[C@H]1CC[C@]2(CCO)CCN[C@@H]([N+](=O)[O-])[C@H]12

- 1: C1-C2-C3-C4 127°; C5-C6-C7-C8 -57°; C6-C7-C8-O9 -179°; C7-C8-O9-H30 -56°; N12-C13-N14-O15 -9°; C5 on C6 equatorial; C7 on C6 axial; N14 on C13 axial; C3 on C17 axial, 0.000
- 2: C1-C2-C3-C4 126°; C5-C6-C7-C8 -73°; C6-C7-C8-O9 56°; C7-C8-O9-H30 63°; N12-C13-N14-O15 177°; C5 on C6 equatorial; C7 on C6 axial; N14 on C13 axial; C3 on C17 axial, 0.003
- 3: C1-C2-C3-C4 -122°; C5-C6-C7-C8 -72°; C6-C7-C8-O9 58°; C7-C8-O9-H30 62°; N12-C13-N14-O15 -5°; C5 on C6 equatorial; C7 on C6 axial; N14 on C13 axial; C3 on C17 axial, 0.037
- 4: C1-C2-C3-C4 126°; C5-C6-C7-C8 -79°; C6-C7-C8-O9 63°; C7-C8-O9-H30 175°; N12-C13-N14-O15 -133°; C5 on C6 axial; C7 on C6 equatorial; N14 on C13 equatorial; C3 on C17 equatorial, 0.260
- 5: C1-C2-C3-C4 125°; C5-C6-C7-C8 -74°; C6-C7-C8-O9 66°; C7-C8-O9-H30 68°; N12-C13-N14-O15 48°; C5 on C6 axial; C7 on C6 equatorial; N14 on C13 equatorial; C3 on C17 equatorial, 0.281

C=C[C@H]1CC[C@]2(CCO)CCN[C@@H]([N+](=O)[O-])[C@@H]12

- 1: C1-C2-C3-C4 121°; C5-C6-C7-C8 -45°; C6-C7-C8-O9 -57°; C7-C8-O9-H30 -176°; N12-C13-N14-O15 -10°; C5 on C6 equatorial; C7 on C6 axial; N14 on C13 axial; C3 on C17 equatorial, 0.000
- 2: C1-C2-C3-C4 112°; C5-C6-C7-C8 -88°; C6-C7-C8-O9 57°; C7-C8-O9-H30 175°; N12-C13-N14-O15 -138°; C5 on C6 equatorial; C7 on C6 axial; N14 on C13 axial; C3 on C17 equatorial, 0.001
- 3: C1-C2-C3-C4 110°; C5-C6-C7-C8 -89°; C6-C7-C8-O9 56°; C7-C8-O9-H30 70°; N12-C13-N14-O15 38°; C5 on C6 equatorial; C7 on C6 axial; N14 on C13 axial; C3 on C17 equatorial, 0.030
- 4: C1-C2-C3-C4 -2°; C5-C6-C7-C8 -87°; C6-C7-C8-O9 56°; C7-C8-O9-H30 70°; N12-C13-N14-O15 38°; C5 on C6 equatorial; C7 on C6 axial; N14 on C13 axial; C3 on C17 equatorial, 0.083
- 5: C1-C2-C3-C4 9°; C5-C6-C7-C8 -65°; C6-C7-C8-O9 -76°; C7-C8-O9-H30 -67°; N12-C13-N14-O15 -9°; C5 on C6 equatorial; C7 on C6 axial; N14 on C13 axial; C3 on C17 equatorial, 0.094

C=C[C@H]1CC[C@]2(Cl)O[C@H](/C=N\O)NC[C@@]12C(N)=O

- 1: C1-C2-C3-C4 129°; O8-C9-C10-N11 170°; C10-N11-O12-H29 -177°; C14-C15-C16-N17 -18°; C15-C16-N17-H33 -15°; C5 on C6 equatorial; Cl7 on C6 axial; C10 on C9 equatorial; C16 on C15 axial; C3 on C15 equatorial; hydrogen bond N13-H···O12 2.28 Å; hydrogen bond N17-H···N13 1.92 Å, 0.000
- 2: C1-C2-C3-C4 131°; O8-C9-C10-N11 81°; C10-N11-O12-H29 179°; C14-C15-C16-N17 -97°; C15-C16-N17-H33 -178°; C5 on C6 equatorial; Cl7 on C6 axial; C10 on C9 equatorial; C16 on C15 axial; C3 on C15 equatorial; hydrogen bond N17-H···O8 1.98 Å, 0.009
- 3: C1-C2-C3-C4 135°; O8-C9-C10-N11 -73°; C10-N11-O12-H29 -177°; C14-C15-C16-N17 -105°; C15-C16-N17-H33 171°; C5 on C6 equatorial; Cl7 on C6 axial; C10 on C9 equatorial; C16 on C15 axial; C3 on C15 equatorial; hydrogen bond N13-H···O12 2.21 Å; hydrogen bond N17-H···O8 2.04 Å, 0.017
- 4: C1-C2-C3-C4 10°; O8-C9-C10-N11 81°; C10-N11-O12-H29 178°; C14-C15-C16-N17 -96°; C15-C16-N17-H33 -178°; C5 on C6 equatorial; Cl7 on C6 axial; C10 on C9 equatorial; C16 on C15 axial; C3 on C15 equatorial; hydrogen bond N17-H···O8 1.99 Å, 0.082
- 5: C1-C2-C3-C4 10°; O8-C9-C10-N11 -74°; C10-N11-O12-H29 -177°; C14-C15-C16-N17 -103°; C15-C16-N17-H33 171°; C5 on C6 equatorial; Cl7 on C6 axial; C10 on C9 equatorial; C16 on C15 axial; C3 on C15 equatorial; hydrogen bond N13-H···O12 2.20 Å; hydrogen bond N17-H···O8 2.04 Å, 0.087